## Calculated isomers (gas phase, 298.15 K)

### C4H6BrNO2 (±0.18 kcal/mol)

isomer: ΔH relative to the lowest isomer listed (kcal/mol)
O=C(O)C/C=N/CBr: 0.0
O=C(O)C/C=N\CBr: 2.7

### C7H11NO3 (±0.2 kcal/mol)

CC(=O)N/C=C\COC(C)=O: 0.0
CC(=O)N/C=C/COC(C)=O: 3.5

### C12H14OS (±0.2 kcal/mol)

C=C[C@H](S/C=C\CO)c1ccccc1: 0.0
C=C[C@H](S/C=C/CO)c1ccccc1: 0.6

### C9H13NOS (±0.2 kcal/mol)

CC(C)/C(Cc1cccs1)=N/O: 0.0
CC(C)/C(Cc1cccs1)=N\O: 0.1

### C8H17N3O2 (±0.2 kcal/mol)

CN(C)[C@H]1C[C@@H](NC(=O)O)CCN1: 0.0
CN(C)[C@H]1C[C@H](NC(=O)O)CCN1: 1.3

### C7H12F2N2O3 (±0.2 kcal/mol)

CO[C@H]1CN[C@@H](C(F)F)[C@@H]([N+](=O)[O-])C1: 0.0
CO[C@H]1CN[C@@H](C(F)F)[C@H]([N+](=O)[O-])C1: 0.6
CO[C@H]1CN[C@H](C(F)F)[C@@H]([N+](=O)[O-])C1: 1.3
CO[C@H]1CN[C@H](C(F)F)[C@H]([N+](=O)[O-])C1: 2.3

### C15H16F3N5O (±1 kcal/mol)

O=C(Nc1c(C(F)(F)F)ccc2ncnnc12)NC1CCCCC1: 0.0
O=C(C[C@H]1C[C@@]1(CCNc1ccncc1)C(F)(F)F)c1ncn[nH]1: 21.0
Cn1ccc(NC(=O)Nc2ccc3c(c2C(F)(F)F)N(CN)C3)c1: 25.7

### C9H12OS (±0.2 kcal/mol)

C=C/C=C(\C(=C)C)C(=O)SC: 0.0
C=C/C=C(/C(=C)C)C(=O)SC: 0.6